Acidities, calculated (isolated molecules, 298.15 K, ±0.5 kcal/mol)

**C1CC2CCNCC2CCN1**

| ion formed | atom | deprotonation enthalpy (kcal/mol) |
| --- | --- | --- |
| C1CC2CCNCCC2C[N-]1 | N | 387.2 |
| C1CC2CCNCC2CC[N-]1 | N | 388.3 |

**C#CC(O)COP(=O)(O)O**

| ion formed | atom | deprotonation enthalpy (kcal/mol) |
| --- | --- | --- |
| C#CC(O)COP(=O)([O-])O | O | 319.4 |
| [C-]#CC(O)COP(=O)(O)O | C | 357.8 |

**O=CCC=CC(=O)CC=O**

| ion formed | atom | deprotonation enthalpy (kcal/mol) |
| --- | --- | --- |
| O=C[CH-]C=CC(=O)CC=O | C | 325.2 |
| O=C[CH-]C(=O)C=CCC=O | C | 331.0 |

**Oc1ccns1**

| ion formed | atom | deprotonation enthalpy (kcal/mol) |
| --- | --- | --- |
| [O-]c1ccns1 | O | 329.5 |